Reaction enthalpies from bond strengths, computed (gas phase, 298.15 K, bond dissociation enthalpies in kcal/mol, from a machine-learned potential, ±0.6 kcal/mol)

C=Cc1ccc2ccc(N)nc2c1 + Br (hydrogen bromide) → NBr + C=Cc1ccc2cccnc2c1: ΔH 33.9 kcal/mol
  broken: N-C in C=Cc1ccc2ccc(N)nc2c1 105.0, Br-H in Br (hydrogen bromide) 87.2
  formed: N-Br in NBr 52.1, C-H in C=Cc1ccc2cccnc2c1 106.2